**Conformers, calculated (isolated molecules, atoms numbered as in the SMILES, hydrogens last, ±0.1 kcal/mol)**

**CP(C)C(=O)CCC(=O)CC#N**

| conformer | shape | relative energy (kcal/mol) |
| --- | --- | --- |
| 1 | C1-P2-C4-O5 -31°; P2-C4-C6-C7 172°; C4-C6-C7-C8 63°; C6-C7-C8-O9 39°; C7-C8-C10-C11 -44° | 0.00 |
| 2 | C1-P2-C4-O5 -29°; P2-C4-C6-C7 174°; C4-C6-C7-C8 64°; C6-C7-C8-O9 40°; C7-C8-C10-C11 -173° | 1.03 |

**OC[C@@H]1C[C@@H]1/C=C\[SiH3]**

| conformer | shape | relative energy (kcal/mol) |
| --- | --- | --- |
| 1 | H9-O1-C2-C3 -55°; O1-C2-C3-C4 146°; C4-C5-C6-C7 158° | 0.00 |
| 2 | H9-O1-C2-C3 53°; O1-C2-C3-C4 -86°; C4-C5-C6-C7 154° | 1.24 |
| 3 | H9-O1-C2-C3 78°; O1-C2-C3-C4 27°; C4-C5-C6-C7 -161° | 2.17 |
| 4 | H9-O1-C2-C3 175°; O1-C2-C3-C4 151°; C4-C5-C6-C7 47° | 2.17 |
| 5 | H9-O1-C2-C3 62°; O1-C2-C3-C4 148°; C4-C5-C6-C7 48° | 2.35 |

**OC[C@@H]1C[C@H]1/C=C\[SiH3]**

| conformer | shape | relative energy (kcal/mol) |
| --- | --- | --- |
| 1 | H9-O1-C2-C3 -52°; O1-C2-C3-C4 151°; C4-C5-C6-C7 -152° | 0.00 |
| 2 | H9-O1-C2-C3 51°; O1-C2-C3-C4 -83°; C4-C5-C6-C7 113° | 1.98 |
| 3 | H9-O1-C2-C3 52°; O1-C2-C3-C4 -83°; C4-C5-C6-C7 -43° | 2.21 |
| 4 | H9-O1-C2-C3 -55°; O1-C2-C3-C4 151°; C4-C5-C6-C7 -75° | 2.69 |
| 5 | H9-O1-C2-C3 80°; O1-C2-C3-C4 39°; C4-C5-C6-C7 116° | 2.87 |

**OB(O)CONc1cccc(CF)c1**

| conformer | shape | relative energy (kcal/mol) |
| --- | --- | --- |
| 1 | H15-O1-B2-O3 0°; O1-B2-O3-H16 179°; O1-B2-C4-O5 -178°; B2-C4-O5-N6 -179°; C4-O5-N6-C7 115°; hydrogen bond O3-H···O5 2.19 Å | 0.00 |
| 2 | H15-O1-B2-O3 1°; O1-B2-O3-H16 1°; O1-B2-C4-O5 14°; B2-C4-O5-N6 60°; C4-O5-N6-C7 127° | 5.22 |
| 3 | H15-O1-B2-O3 -1°; O1-B2-O3-H16 -1°; O1-B2-C4-O5 171°; B2-C4-O5-N6 -62°; C4-O5-N6-C7 -130° | 5.29 |
| 4 | H15-O1-B2-O3 5°; O1-B2-O3-H16 -17°; O1-B2-C4-O5 117°; B2-C4-O5-N6 -79°; C4-O5-N6-C7 68° | 5.88 |
| 5 | H15-O1-B2-O3 -2°; O1-B2-O3-H16 -1°; O1-B2-C4-O5 165°; B2-C4-O5-N6 171°; C4-O5-N6-C7 -109° | 6.01 |